Enthalpies of isomers of C6H6N2O3S, computed (isolated molecules, 298.15 K, ±0.9 kJ/mol):

| isomer | relative enthalpy (kJ/mol) |
| --- | --- |
| COC(=O)c1nc(/C=N\O)cs1 | 0 |
| COC(=O)c1nc(/C=N/O)cs1 | 1 |